# Electron affinities of radicals (computed, gas phase, 298.15 K, from a machine-learned potential, ±1.8 kJ/mol)

| radical | anion | electron affinity (kJ/mol) |
| --- | --- | --- |
| CC#CC=C[NH] | CC#CC=C[NH-] | 142 |
| CC#CC=C[O] | CC#CC=C[O-] | 188 |
| [CH2]C(=O)C=CBr | [CH2-]C(=O)C=CBr | 225 |
| [CH2]C(=O)C=CC(=O)OO | [CH2-]C(=O)C=CC(=O)OO | 261 |
| CC(=O)C=CC(=O)O[O] | CC(=O)C=CC(=O)O[O-] | 277 |